A relaxed molecule, computed positions (Å). Atoms in the order of the SMILES, hydrogens last

**COP(=O)(OC)c1ccccn1**

atom x y z
C1 -1.061 2.051 -1.607
O2 -1.330 1.672 -0.253
P3 -0.101 1.369 0.695
O4 0.925 2.399 0.791
O5 -0.824 1.055 2.050
C6 -2.051 0.313 2.127
C7 0.603 -0.184 0.093
C8 1.981 -0.285 -0.071
C9 2.509 -1.491 -0.517
C10 1.640 -2.539 -0.779
C11 0.276 -2.340 -0.589
N12 -0.249 -1.192 -0.163
H13 -1.999 2.398 -2.025
H14 -0.704 1.191 -2.172
H15 -0.322 2.849 -1.635
H16 -1.938 -0.653 1.642
H17 -2.259 0.187 3.184
H18 -2.850 0.874 1.651
H19 2.601 0.571 0.150
H20 3.574 -1.609 -0.656
H21 2.003 -3.496 -1.125
H22 -0.427 -3.139 -0.789

Bonds of each atom but hydrogen, with their lengths:
C1: O2 1.432, H13 1.084, H14 1.089, H15 1.088
O2: C1 1.432, P3 1.581
P3: O2 1.581, O4 1.457, O5 1.568, C7 1.808
O4: P3 1.457
O5: P3 1.568, C6 1.436
C6: O5 1.436, H16 1.087, H17 1.085, H18 1.086
C7: P3 1.808, C8 1.391, N12 1.344
C8: C7 1.391, C9 1.390, H19 1.080
C9: C8 1.390, C10 1.386, H20 1.080
C10: C9 1.386, C11 1.391, H21 1.080
C11: C10 1.391, N12 1.332, H22 1.083
N12: C7 1.344, C11 1.332

Angles: C1–O2–P3 118°, O2–P3–O4 117°, O2–P3–O5 101°, O2–P3–C7 106°, O4–P3–O5 114°, O4–P3–C7 111°, O5–P3–C7 107°, P3–O5–C6 123°, P3–C7–C8 119°, P3–C7–N12 117°, C8–C7–N12 123°, C7–C8–C9 118°, C8–C9–C10 119°, C9–C10–C11 119°, C10–C11–N12 124°, C7–N12–C11 117°